Conformers (calculated, gas phase, atoms numbered as in the SMILES, hydrogens last, ±0.004 eV)

C[C@@H](OB(OC=O)c1cnccc1B(O)O)c1nnns1:

{"conformer": "1", "shape": "C1-C2-O3-B4 -148°; C2-O3-B4-O5 -179°; O3-B4-O5-C6 173°; B4-O5-C6-O7 180°; O3-B4-C8-C9 89°", "relative_energy_ev": 0.000}
{"conformer": "2", "shape": "C1-C2-O3-B4 -105°; C2-O3-B4-O5 9°; O3-B4-O5-C6 -174°; B4-O5-C6-O7 177°; O3-B4-C8-C9 -93°", "relative_energy_ev": 0.032}
{"conformer": "3", "shape": "C1-C2-O3-B4 -123°; C2-O3-B4-O5 175°; O3-B4-O5-C6 -15°; B4-O5-C6-O7 178°; O3-B4-C8-C9 -71°", "relative_energy_ev": 0.113}
{"conformer": "4", "shape": "C1-C2-O3-B4 45°; C2-O3-B4-O5 -178°; O3-B4-O5-C6 14°; B4-O5-C6-O7 180°; O3-B4-C8-C9 71°", "relative_energy_ev": 0.266}
{"conformer": "5", "shape": "C1-C2-O3-B4 160°; C2-O3-B4-O5 153°; O3-B4-O5-C6 156°; B4-O5-C6-O7 -33°; O3-B4-C8-C9 -94°", "relative_energy_ev": 0.276}

C[C@@H](O/C(=C/N(C)C)c1ccccc1N[C@]1(O)CN1)OC(F)(F)F:

{"conformer": "1", "shape": "C1-C2-O3-C4 45°; C2-O3-C4-C5 94°; C4-C5-N6-C7 -57°; O3-C4-C9-C10 -36°; C13-C14-N15-C16 -15°", "relative_energy_ev": 0.000}
{"conformer": "2", "shape": "C1-C2-O3-C4 -163°; C2-O3-C4-C5 -111°; C4-C5-N6-C7 44°; O3-C4-C9-C10 -132°; C13-C14-N15-C16 25°", "relative_energy_ev": 0.118}
{"conformer": "3", "shape": "C1-C2-O3-C4 -70°; C2-O3-C4-C5 133°; C4-C5-N6-C7 -3°; O3-C4-C9-C10 124°; C13-C14-N15-C16 16°", "relative_energy_ev": 0.176}
{"conformer": "4", "shape": "C1-C2-O3-C4 -170°; C2-O3-C4-C5 102°; C4-C5-N6-C7 -175°; O3-C4-C9-C10 134°; C13-C14-N15-C16 -25°", "relative_energy_ev": 0.191}